# Computed bond dissociation enthalpies (gas phase, 298.15 K, machine-learned potential, ±2 kJ/mol)

## O=C(C=CCc1ccccc1)CCO

bond: radicals formed | bond dissociation enthalpy (kJ/mol)
C-C: O=[C]CCO + [CH]=CCc1ccccc1 | 412.0
C-C: [CH]=CC(=O)CCO + benzyl radical, [CH2]c1ccccc1 | 376.4
C-C: [CH2]C=CC(=O)CCO + phenyl radical, [c]1ccccc1 | 357.9
C-C: O=[C]C=CCc1ccccc1 + [CH2]CO | 359.1
C-C: [CH2]C(=O)C=CCc1ccccc1 + [CH2]O | 346.7
C-O: [CH2]CC(=O)C=CCc1ccccc1 + hydroxyl radical, [OH] | 401.7
C-H: O=C([C]=CCc1ccccc1)CCO + hydrogen atom, [H] | 458.7
C-H: O=C(C=[C]Cc1ccccc1)CCO + hydrogen atom, [H] | 449.1
C-H: O=C(C=C[CH]c1ccccc1)CCO + hydrogen atom, [H] | 324.1
C-H: O=C(C=CCc1[c]cccc1)CCO + hydrogen atom, [H] | 471.5
C-H: O=C(C=CCc1c[c]ccc1)CCO + hydrogen atom, [H] | 471.6
C-H: O=C(C=CCc1cc[c]cc1)CCO + hydrogen atom, [H] | 473.0
C-H: O=C([CH]CO)C=CCc1ccccc1 + hydrogen atom, [H] | 395.1
C-H: O=C(C=CCc1ccccc1)C[CH]O + hydrogen atom, [H] | 397.8
O-H: [O]CCC(=O)C=CCc1ccccc1 + hydrogen atom, [H] | 449.3

## CC(CCCN)C(=O)N=[N+]=[N-]

C-C: methyl radical, [CH3] + [N-]=[N+]=NC(=O)[CH]CCCN | 342.0
C-C: C[CH]C(=O)N=[N+]=[N-] + [CH2]CCN | 337.4
C-C: [CH2]C(C)C(=O)N=[N+]=[N-] + [CH2]CN | 375.6
C-C: [CH2]CC(C)C(=O)N=[N+]=[N-] + [CH2]N | 343.1
C-N: [CH2]CCC(C)C(=O)N=[N+]=[N-] + amino radical, [NH2] | 357.7
C-C: C[CH]CCCN + [N-]=[N+]=N[C]=O | 372.1
C-N: CC([C]=O)CCCN + [N]=[N+]=[N-] | 328.7
C-H: [CH2]C(CCCN)C(=O)N=[N+]=[N-] + hydrogen atom, [H] | 426.5
C-H: C[C](CCCN)C(=O)N=[N+]=[N-] + hydrogen atom, [H] | 364.4
C-H: CC([CH]CCN)C(=O)N=[N+]=[N-] + hydrogen atom, [H] | 408.7
C-H: CC(C[CH]CN)C(=O)N=[N+]=[N-] + hydrogen atom, [H] | 412.9
C-H: CC(CC[CH]N)C(=O)N=[N+]=[N-] + hydrogen atom, [H] | 382.2
N-H: CC(CCC[NH])C(=O)N=[N+]=[N-] + hydrogen atom, [H] | 415.2

## diethyl ether, CCOCC

C-C: methyl radical, [CH3] + [CH2]OCC | 364.6
C-O: ethyl radical, [CH2]C + CC[O] | 359.4
C-H: [CH2]COCC + hydrogen atom, [H] | 429.0
C-H: C[CH]OCC + hydrogen atom, [H] | 397.3